Tautomers (computed, gas phase, 298.15 K, from a machine-learned potential, ±0.4 kcal/mol):

tautomer A	tautomer B	ΔH (A to B) (kcal/mol)	ΔG (A to B) (kcal/mol)	B at equilibrium (%)
CS(=O)(=O)NC(=C(O)O)S(C)(=O)=O	CS(=O)(=O)NC(C(=O)O)S(C)(=O)=O	-12.6	-13.1	>99
C#CC1COC(O)=C1OC	C#CC1COC(=O)C1OC	-26.4	-25.8	>99
CC(=O)C(O)=CP(C)C	CC(=O)C(=O)CP(C)C	-3.1	-3.2	>99
C=C(O)C(=O)CP(C)C	CC(=O)C(=O)CP(C)C	-5.0	-6.0	>99
C=C(O)C(O)=CP(C)C	CC(=O)C(=O)CP(C)C	-15.9	-16.3	>99
O=[N+]([O-])c1cc(Br)n[nH]1	O=[N+]([O-])c1cc(Br)[nH]n1	0.6	0.4	33
[O-][N+](O)=C1C=C(Br)N=N1	O=[N+]([O-])c1cc(Br)[nH]n1	-23.6	-24.0	>99
O=[N+]([O-])C1C=C(Br)N=N1	O=[N+]([O-])c1cc(Br)[nH]n1	-29.6	-29.3	>99
CC(O)C(N)=C(CSc1ncc[nH]1)c1conn1	CC(=O)C(N)C(CSc1ncc[nH]1)c1conn1	-5.4	-6.4	>99
C=C(O)C(N)C(CSc1ncc[nH]1)c1conn1	CC(=O)C(N)C(CSc1ncc[nH]1)c1conn1	-12.9	-13.3	>99
CC(O)=C(N)C(CSc1ncc[nH]1)c1conn1	CC(=O)C(N)C(CSc1ncc[nH]1)c1conn1	-8.4	-8.6	>99
CC(O)C(=N)C(CSc1ncc[nH]1)c1conn1	CC(=O)C(N)C(CSc1ncc[nH]1)c1conn1	-9.3	-9.5	>99